Effects of one substituent (calculated, gas phase, 298.15 K, ±0.6 kcal/mol)

**Bond dissociation enthalpy**

substituent,molecule,product,bond dissociation enthalpy (kcal/mol)
methylthio,CSCOC(=S)CB(O)O,CSCO[C]=S + [CH2]B(O)O,89.3
cyclobutyl,OB(O)CC(=S)OCC1CCC1,[CH2]B(O)O + S=[C]OCC1CCC1,89.3
4-cyanophenyl,N#Cc1ccc(COC(=S)CB(O)O)cc1,N#Cc1ccc(CO[C]=S)cc1 + [CH2]B(O)O,89.3
H,COC(=S)CB(O)O,CO[C]=S + [CH2]B(O)O,89.8
chloro,OB(O)CC(=S)OCCl,[CH2]B(O)O + S=[C]OCCl,90.2
formyl,O=CCOC(=S)CB(O)O,O=CCO[C]=S + [CH2]B(O)O,92.9

substituent,molecule,product,bond dissociation enthalpy (kcal/mol)
dimethylamino,CN(C)CC(=O)c1cccc(C(N)=O)c1,CN(C)CC(=O)c1[c]c(C(N)=O)ccc1 + [H],108.8
cyano,N#CCC(=O)c1cccc(C(N)=O)c1,N#CCC(=O)c1[c]c(C(N)=O)ccc1 + [H],108.8
methoxycarbonyl,COC(=O)CC(=O)c1cccc(C(N)=O)c1,COC(=O)CC(=O)c1[c]c(C(N)=O)ccc1 + [H],109.1
acetoxy,CC(=O)OCC(=O)c1cccc(C(N)=O)c1,CC(=O)OCC(=O)c1[c]c(C(N)=O)ccc1 + [H],109.5
mercapto,NC(=O)c1cccc(C(=O)CS)c1,NC(=O)c1[c]c(C(=O)CS)ccc1 + [H],109.6
nitro,NC(=O)c1cccc(C(=O)C[N+](=O)[O-])c1,NC(=O)c1[c]c(C(=O)C[N+](=O)[O-])ccc1 + [H],109.7
methoxy,COCC(=O)c1cccc(C(N)=O)c1,COCC(=O)c1[c]c(C(N)=O)ccc1 + [H],109.8
formyl,NC(=O)c1cccc(C(=O)CC=O)c1,NC(=O)c1[c]c(C(=O)CC=O)ccc1 + [H],109.9
acetyl,CC(=O)CC(=O)c1cccc(C(N)=O)c1,CC(=O)CC(=O)c1[c]c(C(N)=O)ccc1 + [H],109.9
methylsulfonyl,CS(=O)(=O)CC(=O)c1cccc(C(N)=O)c1,CS(=O)(=O)CC(=O)c1[c]c(C(N)=O)ccc1 + [H],110.1
chloro,NC(=O)c1cccc(C(=O)CCl)c1,NC(=O)c1[c]c(C(=O)CCl)ccc1 + [H],110.1
acetamido,CC(=O)NCC(=O)c1cccc(C(N)=O)c1,CC(=O)NCC(=O)c1[c]c(C(N)=O)ccc1 + [H],110.1
aminomethyl,NCCC(=O)c1cccc(C(N)=O)c1,NCCC(=O)c1[c]c(C(N)=O)ccc1 + [H],110.2
fluoro,NC(=O)c1cccc(C(=O)CF)c1,NC(=O)c1[c]c(C(=O)CF)ccc1 + [H],110.3
amino,NCC(=O)c1cccc(C(N)=O)c1,NCC(=O)c1[c]c(C(N)=O)ccc1 + [H],110.3
carboxy,NC(=O)c1cccc(C(=O)CC(=O)O)c1,NC(=O)c1[c]c(C(=O)CC(=O)O)ccc1 + [H],110.4
isopropyl,CC(C)CC(=O)c1cccc(C(N)=O)c1,CC(C)CC(=O)c1[c]c(C(N)=O)ccc1 + [H],110.4
cyclopropyl,NC(=O)c1cccc(C(=O)CC2CC2)c1,NC(=O)c1[c]c(C(=O)CC2CC2)ccc1 + [H],110.5
ethyl,CCCC(=O)c1cccc(C(N)=O)c1,CCCC(=O)c1[c]c(C(N)=O)ccc1 + [H],110.6
hydroxymethyl,NC(=O)c1cccc(C(=O)CCO)c1,NC(=O)c1[c]c(C(=O)CCO)ccc1 + [H],112.7

**Deprotonation enthalpy**

substituent,molecule,product,deprotonation enthalpy (kcal/mol)
methylsulfonyl,COCC(=O)CS(C)(=O)=O,CO[CH-]C(=O)CS(C)(=O)=O,347.2
nitro,COCC(=O)C[N+](=O)[O-],CO[CH-]C(=O)C[N+](=O)[O-],348.9
nitrooxy,COCC(=O)CO[N+](=O)[O-],CO[CH-]C(=O)CO[N+](=O)[O-],350.9
formyl,COCC(=O)CC=O,CO[CH-]C(=O)CC=O,354.6
mercapto,COCC(=O)CS,CO[CH-]C(=O)CS,355.2
azidocarbonyl,COCC(=O)CC(=O)N=[N+]=[N-],CO[CH-]C(=O)CC(=O)N=[N+]=[N-],355.4
hydroxy,COCC(=O)CO,CO[CH-]C(=O)CO,356.7
fluoro,COCC(=O)CF,CO[CH-]C(=O)CF,357.3
methoxycarbonyl,COCC(=O)CC(=O)OC,CO[CH-]C(=O)CC(=O)OC,359.5
ethynyl,C#CCC(=O)COC,C#CCC(=O)[CH-]OC,359.6
methylthio,COCC(=O)CSC,CO[CH-]C(=O)CSC,359.8
benzyl,COCC(=O)CCc1ccccc1,CO[CH-]C(=O)CCc1ccccc1,359.8
phenyl,COCC(=O)Cc1ccccc1,CO[CH-]C(=O)Cc1ccccc1,360.0
dimethylamino,COCC(=O)CN(C)C,CO[CH-]C(=O)CN(C)C,361.3
vinyl,C=CCC(=O)COC,C=CCC(=O)[CH-]OC,361.6
tert-butyl,COCC(=O)CC(C)(C)C,CO[CH-]C(=O)CC(C)(C)C,361.8
aminomethyl,COCC(=O)CCN,CO[CH-]C(=O)CCN,362.3
isopropyl,COCC(=O)CC(C)C,CO[CH-]C(=O)CC(C)C,362.9
ethyl,CCCC(=O)COC,CCCC(=O)[CH-]OC,363.8
methyl,CCC(=O)COC,CCC(=O)[CH-]OC,365.1